# Geometry and vibrations (calculated, isolated molecules, Å, at the energy minimum)

## O=C1C[C@H](Br)N1, C3H4BrNO

Frequencies (harmonic, cm-1): 70, 259, 300, 412, 488, 554, 588, 763, 911, 976, 1014, 1038, 1114, 1167, 1208, 1264, 1307, 1381, 1459, 1877, 3105, 3150, 3177, 3626
Zero-point energy: 44.6 kcal/mol
Entropy at 298.15 K (vibrations below 60 cm^-1 counted as 60): 333.0 J/(mol K)
Rotational constants (GHz): 7.827, 1.130, 1.098

10
O=C1C[C@H](Br)N1 C3H4BrNO
H -1.28 -0.65 1.16
C -0.60 0.04 0.68
O 1.95 -0.44 -1.32
H -1.05 -0.78 -1.34
H 1.43 -0.36 1.50
C 0.99 -0.27 -0.64
Br -1.02 1.79 1.44
C -0.51 0.02 -0.86
H -0.71 0.97 -1.34
N 0.79 -0.31 0.73

## CC(C)(C/C=N\O)C(C)(C)N(C(=O)CC#N)c1nc(O)[nH]c1F, C14H20FN5O3

Frequencies (harmonic, cm-1): 20, 35, 52, 57, 78, 81, 91, 109, 134, 145, 163, 181, 216, 219, 232, 258, 270, 285, 298, 299, 318, 338, 339, 352, 361, 364, 370, 379, 390, 398, 402, 413, 420, 441, 468, 474, 491, 522, 550, 564, 587, 626, 656, 679, 694, 707, 729, 748, 776, 843, 899, 909, 925, 931, 948, 955, 958, 966, 990, 994, 1000, 1025, 1033, 1049, 1071, 1170, 1175, 1181, 1192, 1199, 1225, 1231, 1250, 1263, 1268, 1307, 1322, 1329, 1336, 1354, 1377, 1394, 1405, 1413, 1422, 1436, 1463, 1477, 1482, 1486, 1490, 1494, 1501, 1511, 1519, 1523, 1529, 1563, 1653, 1707, 1718, 1744, 2294, 3042, 3052, 3056, 3061, 3068, 3079, 3113, 3120, 3123, 3127, 3133, 3140, 3144, 3148, 3156, 3173, 3178, 3674, 3818, 3845
Zero-point energy: 217.2 kcal/mol
Entropy at 298.15 K (vibrations below 60 cm^-1 counted as 60): 661.6 J/(mol K)
Rotational constants (GHz): 0.411, 0.198, 0.191

43
CC(C)(C/C=N\O)C(C)(C)N(C(=O)CC#N)c1nc(O)[nH]c1F C14H20FN5O3
N 0.46 0.85 -0.03
H -1.54 -2.67 0.18
N 0.04 2.15 -2.07
H -0.52 -0.53 1.91
C -0.15 3.86 0.46
C 2.61 -0.44 -0.01
H -1.62 -1.00 -0.36
H 1.09 -1.15 2.26
C -1.76 1.61 -0.86
C 1.18 -2.95 0.14
H 1.46 -3.14 -0.90
C -0.47 -2.54 2.52
C -0.41 1.47 -0.95
N -2.16 2.39 -1.92
O -2.47 -1.58 2.53
C -0.05 2.79 1.45
C 0.13 -1.39 1.79
H 0.41 3.19 2.35
C -1.00 -1.90 -0.37
H -1.07 2.47 1.71
N -1.68 -2.68 2.90
C 0.77 1.54 1.11
O 1.59 1.18 1.94
N -0.24 4.74 -0.28
F -2.64 1.20 0.03
H 3.12 -1.21 -0.58
H 2.09 -2.92 0.73
O -1.09 3.44 -3.69
H 0.59 -3.80 0.47
H -0.19 3.66 -3.94
H 1.69 0.19 -2.37
H -0.90 -2.23 -1.40
H 0.15 -3.38 2.80
C -1.02 2.68 -2.59
C 0.36 -1.66 0.28
H 0.08 -0.52 -2.33
C 1.12 -0.46 -0.39
H 1.50 -1.56 -2.20
C 1.09 -0.59 -1.92
H 3.04 0.52 -0.29
H -3.32 -1.82 2.91
H -3.08 2.76 -2.09
H 2.80 -0.59 1.04

## C=C(C)C/C(C#CC)=N/O, C8H11NO

Frequencies (harmonic, cm-1): 20, 29, 50, 76, 110, 166, 186, 257, 287, 302, 348, 390, 408, 428, 462, 499, 622, 632, 684, 776, 841, 915, 931, 987, 1008, 1047, 1052, 1054, 1057, 1072, 1201, 1297, 1328, 1330, 1395, 1417, 1418, 1451, 1470, 1489, 1489, 1490, 1500, 1662, 1709, 2300, 3030, 3047, 3050, 3090, 3102, 3125, 3129, 3131, 3143, 3232, 3837
Zero-point energy: 108.0 kcal/mol
Entropy at 298.15 K (vibrations below 60 cm^-1 counted as 60): 455.7 J/(mol K)
Rotational constants (GHz): 1.386, 0.985, 0.663

21
C=C(C)C/C(C#CC)=N/O C8H11NO
C 2.38 -1.30 -2.29
H -1.24 -1.44 2.62
C -0.30 0.28 1.75
C 0.82 0.17 2.47
H 0.94 -0.63 3.19
C -1.44 -0.69 1.87
H -1.37 1.98 1.00
H -2.71 0.91 -2.81
H -2.36 -0.16 2.13
C 1.29 -0.52 -1.72
O -1.84 0.62 -2.52
N -1.79 1.15 -1.23
H 3.12 -0.64 -2.75
H 1.63 0.88 2.35
C -0.48 1.39 0.75
H 2.00 -1.97 -3.06
H 2.88 -1.89 -1.53
H -1.63 -1.19 0.92
C 0.38 0.12 -1.26
H 0.39 2.05 0.77
C -0.67 0.88 -0.65